Calculated geometry of NC(=O)[C@@H]1CC[C@@H]2OC[C@H]2C1, C8H13NO2 (gas phase, Å, at the energy minimum):

Rotational constants (GHz): 1.990, 0.830, 0.730

24
C8H13NO2
H -1.85 -1.55 -0.20
H -0.40 -2.14 -2.04
H 1.05 -1.57 -1.18
H -1.38 0.15 -1.84
H 1.91 -0.13 3.38
O 1.68 -1.47 1.32
H 1.25 0.70 -0.45
H -1.26 -0.60 1.87
C -0.62 0.99 0.56
C -0.02 -1.41 -1.32
C -0.78 -1.56 0.02
C -0.51 -0.47 1.09
C 0.84 -0.70 1.75
H -0.29 1.70 1.32
C 0.23 1.00 -0.69
H 1.18 2.56 -2.03
O 0.36 0.75 -2.77
H -0.61 2.50 -2.09
C 0.31 1.93 -1.91
C -0.30 0.01 -1.71
H 0.34 0.57 3.30
H -0.55 -2.53 0.46
N 1.08 0.06 2.86
H -1.66 1.21 0.32